**Conformers (computed, isolated molecules, atoms numbered as in the SMILES, hydrogens last, ±0.1 kcal/mol)**

CC(C)[C@H]1C[C@H]1O:

conformer	shape	energy above the lowest (kcal/mol)
1	C1-C2-C4-C5 -153°; C5-C6-O7-H19 -72°	0.00
2	C1-C2-C4-C5 -155°; C5-C6-O7-H19 148°	0.24
3	C1-C2-C4-C5 -142°; C5-C6-O7-H19 -74°	2.66
4	C1-C2-C4-C5 113°; C5-C6-O7-H19 -76°	2.84
5	C1-C2-C4-C5 -143°; C5-C6-O7-H19 151°	3.08

19
CC(C)[C@H]1C[C@H]1O conformer 1, 0.00 kcal/mol
C -1.597 0.420 1.015
C -0.162 -0.021 0.757
C 0.782 0.522 1.823
C 0.284 0.425 -0.613
C 1.349 -0.354 -1.351
C -0.076 -0.369 -1.824
O -0.853 -1.515 -1.615
H -2.270 -0.002 0.269
H -1.675 1.508 0.971
H -1.932 0.101 2.002
H -0.129 -1.112 0.780
H 0.480 0.192 2.817
H 1.806 0.192 1.649
H 0.776 1.614 1.818
H 0.297 1.500 -0.751
H 1.694 -1.256 -0.864
H 2.087 0.173 -1.937
H -0.315 0.175 -2.730
H -0.544 -2.194 -2.217

19
CC(C)[C@H]1C[C@H]1O conformer 2, 0.24 kcal/mol
C 0.235 -1.201 -1.438
C -0.485 -0.254 -0.484
C -1.474 0.626 -1.241
C 0.506 0.594 0.273
C 0.127 1.168 1.617
C 1.147 0.085 1.533
O 0.759 -1.154 2.058
H 0.926 -1.855 -0.906
H 0.813 -0.637 -2.173
H -0.474 -1.827 -1.979
H -1.036 -0.851 0.246
H -2.207 0.020 -1.774
H -0.952 1.243 -1.975
H -2.007 1.290 -0.561
H 1.137 1.215 -0.353
H 0.447 2.164 1.882
H -0.834 0.866 2.009
H 2.181 0.349 1.719
H 1.194 -1.841 1.549

19
CC(C)[C@H]1C[C@H]1O conformer 3, 2.66 kcal/mol
C 1.626 0.809 0.792
C 0.871 0.352 -0.453
C 1.099 -1.133 -0.712
C -0.583 0.782 -0.350
C -1.746 -0.060 -0.824
C -1.550 0.218 0.639
O -1.099 -0.809 1.480
H 2.695 0.621 0.691
H 1.262 0.272 1.668
H 1.486 1.876 0.967
H 1.281 0.892 -1.312
H 0.632 -1.453 -1.643
H 0.705 -1.739 0.101
H 2.168 -1.326 -0.796
H -0.708 1.848 -0.499
H -1.516 -1.066 -1.142
H -2.566 0.415 -1.342
H -2.228 0.914 1.117
H -1.829 -1.416 1.618

19
CC(C)[C@H]1C[C@H]1O conformer 4, 2.84 kcal/mol
C -0.591 2.093 -0.263
C -0.543 0.674 0.299
C 0.433 0.619 1.467
C -0.235 -0.295 -0.833
C 1.057 -1.080 -0.925
C -0.245 -1.777 -0.658
O -0.519 -2.261 0.627
H -1.340 2.184 -1.050
H 0.378 2.364 -0.686
H -0.830 2.813 0.519
H -1.537 0.423 0.680
H 0.108 1.304 2.250
H 1.430 0.928 1.149
H 0.495 -0.380 1.892
H -0.636 0.026 -1.786
H 1.526 -1.203 -1.889
H 1.732 -1.005 -0.086
H -0.677 -2.366 -1.458
H -0.009 -3.062 0.754

CC(C)[C@H]1C[C@@H]1O:

conformer	shape	energy above the lowest (kcal/mol)
1	C1-C2-C4-C5 -154°; C5-C6-O7-H19 75°	0.00
2	C1-C2-C4-C5 -154°; C5-C6-O7-H19 -144°	0.12
3	C1-C2-C4-C5 78°; C5-C6-O7-H19 74°	1.49
4	C1-C2-C4-C5 77°; C5-C6-O7-H19 -145°	1.71
5	C1-C2-C4-C5 -27°; C5-C6-O7-H19 -142°	1.71

19
CC(C)[C@H]1C[C@@H]1O conformer 1, 0.00 kcal/mol
C -0.749 -1.486 1.101
C -0.726 -0.086 0.498
C -2.076 0.274 -0.108
C 0.369 0.027 -0.531
C 0.989 1.369 -0.844
C 1.765 0.310 -0.111
O 2.772 -0.385 -0.790
H 0.215 -1.738 1.543
H -1.515 -1.570 1.872
H -0.967 -2.226 0.329
H -0.505 0.631 1.296
H -2.327 -0.421 -0.911
H -2.063 1.280 -0.528
H -2.869 0.223 0.639
H 0.290 -0.649 -1.374
H 1.278 1.558 -1.867
H 0.647 2.230 -0.286
H 1.945 0.459 0.948
H 3.528 0.199 -0.877

19
CC(C)[C@H]1C[C@@H]1O conformer 2, 0.12 kcal/mol
C -0.481 0.284 -1.855
C -0.244 0.700 -0.408
C 0.620 1.953 -0.331
C 0.377 -0.427 0.377
C 0.186 -0.502 1.874
C -0.486 -1.489 0.981
O -0.009 -2.802 1.067
H -1.128 -0.591 -1.911
H -0.946 1.088 -2.425
H 0.466 0.036 -2.339
H -1.214 0.924 0.049
H 1.599 1.766 -0.774
H 0.773 2.259 0.703
H 0.160 2.782 -0.870
H 1.340 -0.772 0.018
H 1.005 -0.883 2.465
H -0.422 0.257 2.345
H -1.558 -1.399 0.846
H -0.039 -3.186 0.189

19
CC(C)[C@H]1C[C@@H]1O conformer 3, 1.49 kcal/mol
C -1.410 -0.648 1.464
C -0.965 0.250 0.315
C -1.417 -0.336 -1.018
C 0.528 0.488 0.411
C 1.542 -0.543 -0.036
C 1.405 0.768 -0.755
O 2.383 1.753 -0.563
H -1.115 -0.233 2.427
H -2.492 -0.777 1.465
H -0.951 -1.634 1.370
H -1.452 1.222 0.431
H -0.944 -1.300 -1.209
H -1.195 0.327 -1.853
H -2.494 -0.500 -1.002
H 0.832 1.029 1.299
H 2.417 -0.670 0.583
H 1.194 -1.434 -0.539
H 0.966 0.752 -1.744
H 3.168 1.485 -1.045

19
CC(C)[C@H]1C[C@@H]1O conformer 4, 1.71 kcal/mol
C -0.325 1.793 -1.049
C -0.126 0.958 0.212
C 1.343 0.957 0.619
C -0.709 -0.425 -0.002
C 0.005 -1.482 -0.817
C -0.191 -1.670 0.648
O -1.098 -2.673 1.015
H 0.239 1.362 -1.877
H 0.016 2.817 -0.902
H -1.375 1.821 -1.341
H -0.692 1.426 1.023
H 1.504 0.449 1.569
H 1.965 0.473 -0.136
H 1.699 1.981 0.726
H -1.783 -0.432 -0.142
H -0.603 -2.098 -1.461
H 1.005 -1.280 -1.171
H 0.685 -1.598 1.281
H -1.559 -2.381 1.804

CC(C)[C@H]1C[C@H]1Oc1ccccc1:

conformer	shape	energy above the lowest (kcal/mol)
1	C1-C2-C4-C5 84°; C5-C6-O7-C8 -80°; C6-O7-C8-C9 180°	0.00
2	C1-C2-C4-C5 76°; C5-C6-O7-C8 164°; C6-O7-C8-C9 178°	0.32
3	C1-C2-C4-C5 -17°; C5-C6-O7-C8 -79°; C6-O7-C8-C9 179°	2.42
4	C1-C2-C4-C5 111°; C5-C6-O7-C8 -80°; C6-O7-C8-C9 0°	2.57

CC(C)[C@H]1C[C@@H]1Oc1ccccc1:

conformer	shape	energy above the lowest (kcal/mol)
1	C1-C2-C4-C5 -155°; C5-C6-O7-C8 81°; C6-O7-C8-C9 0°	0.00
2	C1-C2-C4-C5 75°; C5-C6-O7-C8 -154°; C6-O7-C8-C9 175°	0.51
3	C1-C2-C4-C5 -44°; C5-C6-O7-C8 -150°; C6-O7-C8-C9 0°	1.12
4	C1-C2-C4-C5 -38°; C5-C6-O7-C8 82°; C6-O7-C8-C9 177°	1.45
5	C1-C2-C4-C5 -52°; C5-C6-O7-C8 -156°; C6-O7-C8-C9 179°	1.64

CC(C)[C@H]1C[C@@H]1P(C)C:

conformer	shape	energy above the lowest (kcal/mol)
1	C1-C2-C4-C5 84°; C5-C6-P7-C8 -163°	0.00
2	C1-C2-C4-C5 -149°; C5-C6-P7-C8 -162°	1.47
3	C1-C2-C4-C5 83°; C5-C6-P7-C8 -35°	1.87
4	C1-C2-C4-C5 86°; C5-C6-P7-C8 62°	2.01
5	C1-C2-C4-C5 -161°; C5-C6-P7-C8 -36°	3.43

CC(C)[C@H]1C[C@H]1S:

conformer	shape	energy above the lowest (kcal/mol)
1	C1-C2-C4-C5 81°; C5-C6-S7-H19 150°	0.00
2	C1-C2-C4-C5 84°; C5-C6-S7-H19 -69°	0.25
3	C1-C2-C4-C5 2°; C5-C6-S7-H19 141°	2.98

19
CC(C)[C@H]1C[C@H]1S conformer 1, 0.00 kcal/mol
C 1.321 -0.411 1.519
C 0.585 0.275 0.374
C 1.561 0.774 -0.685
C -0.419 -0.667 -0.240
C -1.759 -0.881 0.398
C -1.667 -0.184 -0.936
S -2.145 1.530 -0.971
H 1.877 -1.276 1.154
H 0.624 -0.757 2.282
H 2.032 0.270 1.987
H 0.038 1.133 0.773
H 2.111 -0.062 -1.121
H 2.287 1.465 -0.255
H 1.038 1.289 -1.490
H 0.025 -1.541 -0.706
H -1.992 -0.259 1.251
H -2.191 -1.870 0.419
H -1.994 -0.752 -1.794
H -1.332 1.924 -1.959

19
CC(C)[C@H]1C[C@H]1S conformer 2, 0.25 kcal/mol
C 1.438 0.966 -1.156
C 0.118 0.338 -0.722
C -0.468 -0.525 -1.834
C 0.325 -0.479 0.529
C 0.316 0.173 1.879
C -0.792 -0.777 1.501
S -2.433 -0.174 1.154
H 1.306 1.569 -2.053
H 1.848 1.602 -0.372
H 2.173 0.190 -1.379
H -0.590 1.138 -0.492
H -1.423 -0.959 -1.537
H -0.628 0.060 -2.739
H 0.213 -1.342 -2.078
H 1.022 -1.300 0.402
H 0.059 1.223 1.906
H 1.019 -0.152 2.631
H -0.769 -1.755 1.958
H -2.733 0.203 2.402

19
CC(C)[C@H]1C[C@H]1S conformer 3, 2.98 kcal/mol
C -0.291 1.128 -1.227
C 0.411 -0.112 -0.687
C 1.907 -0.024 -0.978
C 0.209 -0.350 0.803
C -0.645 0.521 1.681
C -1.068 -0.896 1.397
S -2.532 -1.135 0.415
H -0.101 1.223 -2.296
H -1.368 1.080 -1.081
H 0.088 2.026 -0.737
H 0.014 -0.982 -1.220
H 2.428 -0.927 -0.660
H 2.088 0.114 -2.044
H 2.349 0.823 -0.450
H 1.088 -0.752 1.293
H -1.215 1.301 1.199
H -0.306 0.751 2.679
H -0.958 -1.602 2.206
H -2.099 -2.187 -0.292